Computed enthalpies of isomers (isolated molecules, 298.15 K)

C10H18F2N2O2S (±0.012 eV)

{"isomer": "CS(=O)(=O)[C@]1(C(F)F)CC[C@@H]2NCNC[C@H]2C1", "enthalpy_above_the_lowest_of_these_ev": 0.008}
{"isomer": "CS(=O)(=O)[C@]1(C(F)F)CC[C@H]2NCNC[C@@H]2C1", "enthalpy_above_the_lowest_of_these_ev": 0.000}
{"isomer": "CS(=O)(=O)[C@]1(C(F)F)CC[C@H]2NCNC[C@H]2C1", "enthalpy_above_the_lowest_of_these_ev": 0.179}
{"isomer": "CS(=O)(=O)[C@]1(C(F)F)CC[C@@H]2NCNC[C@@H]2C1", "enthalpy_above_the_lowest_of_these_ev": 0.162}

C6H6N4O2 (±0.02 eV)

{"isomer": "CCOc1nnc(C#N)n1C=O", "enthalpy_above_the_lowest_of_these_ev": 2.593}
{"isomer": "C=C(C=O)/C(=N/O)c1nc[nH]n1", "enthalpy_above_the_lowest_of_these_ev": 3.796}
{"isomer": "NC(=O)c1cnc(C(N)=O)cn1", "enthalpy_above_the_lowest_of_these_ev": 0.000}
{"isomer": "C#Cn1cnc(NC(=O)OC)n1", "enthalpy_above_the_lowest_of_these_ev": 3.296}
{"isomer": "O=C(O)[C@H]1CNc2nncnc21", "enthalpy_above_the_lowest_of_these_ev": 1.768}
{"isomer": "NC(=O)c1cnc(C(N)=O)nc1", "enthalpy_above_the_lowest_of_these_ev": 0.210}

C8H8O3 (±0.02 eV)

{"isomer": "O=C(O)c1ccc(C2CC2)o1", "enthalpy_above_the_lowest_of_these_ev": 0.998}
{"isomer": "CC(=O)c1ccc(O)c(O)c1", "enthalpy_above_the_lowest_of_these_ev": 0.000}
{"isomer": "O=C[C@H](O)Oc1ccccc1", "enthalpy_above_the_lowest_of_these_ev": 0.866}

C10H13OPS (±0.01 eV)

{"isomer": "CP(C)[C@H](C=O)/C=C\\c1cccs1", "enthalpy_above_the_lowest_of_these_ev": 0.090}
{"isomer": "CP(C)[C@H](C=O)/C=C/c1cccs1", "enthalpy_above_the_lowest_of_these_ev": 0.000}

C5H6N2O2 (±0.008 eV)

{"isomer": "CO[C@H]1C(=O)N[C@@H]1C#N", "enthalpy_above_the_lowest_of_these_ev": 0.000}
{"isomer": "CO[C@H]1C(=O)N[C@H]1C#N", "enthalpy_above_the_lowest_of_these_ev": 0.052}

C12H12O2 (±0.03 eV)

{"isomer": "C=CO[C@H](C=O)/C=C/c1ccccc1", "enthalpy_above_the_lowest_of_these_ev": 0.000}
{"isomer": "C=C[C@H](O/C=C/C#CC)c1ccco1", "enthalpy_above_the_lowest_of_these_ev": 2.025}
{"isomer": "CC#C/C=C\\OCOc1ccccc1", "enthalpy_above_the_lowest_of_these_ev": 0.933}
{"isomer": "C#CC/C=C/OCOc1ccccc1", "enthalpy_above_the_lowest_of_these_ev": 1.236}

C15H27N5OSi (±0.014 eV)

{"isomer": "CO[C@H]1CC[C@H](N(C)C)[C@@H]1/C=N\\c1nncnc1[Si](C)(C)C", "enthalpy_above_the_lowest_of_these_ev": 0.100}
{"isomer": "CO[C@H]1CC[C@H](N(C)C)[C@H]1/C=N/c1nncnc1[Si](C)(C)C", "enthalpy_above_the_lowest_of_these_ev": 0.005}
{"isomer": "CO[C@H]1CC[C@H](N(C)C)[C@@H]1/C=N/c1nncnc1[Si](C)(C)C", "enthalpy_above_the_lowest_of_these_ev": 0.000}
{"isomer": "CO[C@H]1CC[C@H](N(C)C)[C@H]1/C=N\\c1nncnc1[Si](C)(C)C", "enthalpy_above_the_lowest_of_these_ev": 0.094}

C13H26 (±0.01 eV)

{"isomer": "CC(C)(C)[C@H]1CCC[C@H]1C(C)(C)C", "enthalpy_above_the_lowest_of_these_ev": 0.455}
{"isomer": "CC(C)(C)[C@H]1CCC[C@@H]1C(C)(C)C", "enthalpy_above_the_lowest_of_these_ev": 0.000}